Calculated effects of one substituent (gas phase, 298.15 K, ±0.02 eV)

**Bond dissociation enthalpy**

substituent: molecule; product; bond dissociation enthalpy (eV)
mercapto: COC(O)(S)C[N+](=O)[O-]; C[O] + O=[N+]([O-])C[C](O)S; 3.702
ethynyl: C#CC(O)(C[N+](=O)[O-])OC; C#C[C](O)C[N+](=O)[O-] + C[O]; 3.349
chloromethyl: COC(O)(CCl)C[N+](=O)[O-]; C[O] + O=[N+]([O-])C[C](O)CCl; 3.788
H: COC(O)C[N+](=O)[O-]; C[O] + O=[N+]([O-])C[CH]O; 3.835
4-(trifluoromethyl)phenyl: COC(O)(C[N+](=O)[O-])c1ccc(C(F)(F)F)cc1; C[O] + O=[N+]([O-])C[C](O)c1ccc(C(F)(F)F)cc1; 3.423
4-fluorophenyl: COC(O)(C[N+](=O)[O-])c1ccc(F)cc1; C[O] + O=[N+]([O-])C[C](O)c1ccc(F)cc1; 3.465
ethyl: CCC(O)(C[N+](=O)[O-])OC; CC[C](O)C[N+](=O)[O-] + C[O]; 3.829
dimethylamino: COC(O)(C[N+](=O)[O-])N(C)C; C[O] + CN(C)[C](O)C[N+](=O)[O-]; 3.747
trifluoromethoxy: COC(O)(C[N+](=O)[O-])OC(F)(F)F; C[O] + O=[N+]([O-])C[C](O)OC(F)(F)F; 4.112

substituent: molecule; product; bond dissociation enthalpy (eV)
cyano: C=CCCC#N; C=C[CH]CC#N + [H]; 3.754
ethyl: C=CCCCC; C=C[CH]CCC + [H]; 3.699
isopropyl: C=CCCC(C)C; C=C[CH]CC(C)C + [H]; 3.684
4-cyanophenyl: C=CCCc1ccc(C#N)cc1; C=C[CH]Cc1ccc(C#N)cc1 + [H]; 3.743
dimethoxyphosphoryloxy: C=CCCOP(=O)(OC)OC; C=C[CH]COP(=O)(OC)OC + [H]; 3.819
acetamido: C=CCCNC(C)=O; C=C[CH]CNC(C)=O + [H]; 3.784
methyl: C=CCCC; C=C[CH]CC + [H]; 3.709
methoxycarbonyl: C=CCCC(=O)OC; C=C[CH]CC(=O)OC + [H]; 3.712
methylthio: C=CCCSC; C=C[CH]CSC + [H]; 3.617
vinyl: C=CCCC=C; C=C[CH]CC=C + [H]; 3.709
carboxy: C=CCCC(=O)O; C=C[CH]CC(=O)O + [H]; 3.712
H: 1-butene, C=CCC; C=C[CH]C + [H]; 3.660
mercapto: C=CCCS; C=C[CH]CS + [H]; 3.698
chloromethyl: C=CCCCCl; C=C[CH]CCCl + [H]; 3.747
methoxy: C=CCCOC; C=C[CH]COC + [H]; 3.748
methylperoxy: C=CCCOOC; C=C[CH]COOC + [H]; 3.761
carboxymethyl: C=CCCCC(=O)O; C=C[CH]CCC(=O)O + [H]; 3.718
allyl: C=CCCCC=C; C=C[CH]CCC=C + [H]; 3.726
nitrooxy: C=CCCO[N+](=O)[O-]; C=C[CH]CO[N+](=O)[O-] + [H]; 3.772

**Deprotonation enthalpy**

substituent: molecule; product; deprotonation enthalpy (eV)
methoxycarbonyl: COC(=O)CC(O)C[N+](=O)[O-]; COC(=O)CC([O-])C[N+](=O)[O-]; 15.373
benzyl: O=[N+]([O-])CC(O)CCc1ccccc1; O=[N+]([O-])CC([O-])CCc1ccccc1; 15.415
dimethylamino: CN(C)CC(O)C[N+](=O)[O-]; CN(C)CC([O-])C[N+](=O)[O-]; 15.504
acetyl: CC(=O)CC(O)C[N+](=O)[O-]; CC(=O)CC([O-])C[N+](=O)[O-]; 15.278
cyclopropyl: O=[N+]([O-])CC(O)CC1CC1; O=[N+]([O-])CC([O-])CC1CC1; 15.509
methylsulfonyl: CS(=O)(=O)CC(O)C[N+](=O)[O-]; CS(=O)(=O)CC([O-])C[N+](=O)[O-]; 14.876
vinyl: C=CCC(O)C[N+](=O)[O-]; C=CCC([O-])C[N+](=O)[O-]; 15.435
dimethoxyphosphoryl: COP(=O)(CC(O)C[N+](=O)[O-])OC; COP(=O)(CC([O-])C[N+](=O)[O-])OC; 15.229
methyl: CCC(O)C[N+](=O)[O-]; CCC([O-])C[N+](=O)[O-]; 15.545
amino: NCC(O)C[N+](=O)[O-]; NCC([O-])C[N+](=O)[O-]; 15.420
nitro: O=[N+]([O-])CC(O)C[N+](=O)[O-]; O=[N+]([O-])CC([O-])C[N+](=O)[O-]; 14.931
tert-butyl: CC(C)(C)CC(O)C[N+](=O)[O-]; CC(C)(C)CC([O-])C[N+](=O)[O-]; 15.416
methoxy: COCC(O)C[N+](=O)[O-]; COCC([O-])C[N+](=O)[O-]; 15.492
acetoxy: CC(=O)OCC(O)C[N+](=O)[O-]; CC(=O)OCC([O-])C[N+](=O)[O-]; 15.251
trifluoromethyl: O=[N+]([O-])CC(O)CC(F)(F)F; O=[N+]([O-])CC([O-])CC(F)(F)F; 15.194
chloro: O=[N+]([O-])CC(O)CCl; O=[N+]([O-])CC([O-])CCl; 15.225
phenyl: O=[N+]([O-])CC(O)Cc1ccccc1; O=[N+]([O-])CC([O-])Cc1ccccc1; 15.362
bromo: O=[N+]([O-])CC(O)CBr; O=[N+]([O-])CC([O-])CBr; 15.148
carbamoyl: NC(=O)CC(O)C[N+](=O)[O-]; NC(=O)CC([O-])C[N+](=O)[O-]; 14.931
isopropyl: CC(C)CC(O)C[N+](=O)[O-]; CC(C)CC([O-])C[N+](=O)[O-]; 15.495
ethyl: CCCC(O)C[N+](=O)[O-]; CCCC([O-])C[N+](=O)[O-]; 15.529
aminomethyl: NCCC(O)C[N+](=O)[O-]; NCCC([O-])C[N+](=O)[O-]; 15.451
hydroxymethyl: O=[N+]([O-])CC(O)CCO; O=[N+]([O-])CC([O-])CCO; 15.072
methylthio: CSCC(O)C[N+](=O)[O-]; CSCC([O-])C[N+](=O)[O-]; 15.290
ethynyl: C#CCC(O)C[N+](=O)[O-]; C#CCC([O-])C[N+](=O)[O-]; 15.430
H: CC(O)C[N+](=O)[O-]; CC([O-])C[N+](=O)[O-]; 15.593
azido: [N-]=[N+]=NCC(O)C[N+](=O)[O-]; [N-]=[N+]=NCC([O-])C[N+](=O)[O-]; 15.147
hydroxy: O=[N+]([O-])CC(O)CO; O=[N+]([O-])CC([O-])CO; 15.176
formyl: O=CCC(O)C[N+](=O)[O-]; O=CCC([O-])C[N+](=O)[O-]; 15.191
carboxy: O=C(O)CC(O)C[N+](=O)[O-]; O=C(O)CC([O-])C[N+](=O)[O-]; 15.346
acetamido: CC(=O)NCC(O)C[N+](=O)[O-]; CC(=O)NCC([O-])C[N+](=O)[O-]; 15.189
cyano: N#CCC(O)C[N+](=O)[O-]; N#CCC([O-])C[N+](=O)[O-]; 15.034
fluoro: O=[N+]([O-])CC(O)CF; O=[N+]([O-])CC([O-])CF; 15.348